Calculated torsional energies (isolated molecules, the rest relaxed at each angle, atoms numbered as in the SMILES, hydrogens last, machine-learned potential, ±0.4 kJ/mol)

**C=C([C@@H]1CO1)C(C)(C)C**

C1-C2-C3-C4 angle (degrees),energy (kJ/mol)
-150,16
-120,10
-90,11
-60,7
-30,6
0,10
30,8
60,0
90,2
120,14
150,24
180,16

**O=C(c1cccs1)[C@@H]1CO1**

O1-C2-C8-C9 angle (degrees),energy (kJ/mol)
-150,5
-120,0
-90,7
-60,13
-30,13
0,10
30,8
60,9
90,14
120,20
150,25
180,23

**Nc1ccnc(O)c1**

N5-C6-O7-H13 angle (degrees),energy (kJ/mol)
-150,27
-120,36
-90,37
-60,25
-30,8
0,0
30,8
60,25
90,37
120,36
150,27
180,22

**C=C(C)C(C)=N**

C1-C2-C4-C5 angle (degrees),energy (kJ/mol)
-150,14
-120,19
-90,23
-60,17
-30,6
0,0
30,6
60,17
90,23
120,19
150,14
180,15